Computed positions (Å), relaxed molecules. Atoms in the order of the SMILES, hydrogens last

**COCc1ccc(C#N)cc1**

{"atoms": ["C", "O", "C", "C", "C", "C", "C", "C", "N", "C", "C", "H", "H", "H", "H", "H", "H", "H", "H", "H"],
 "positions": [[3.472, 1.099, 0.154], [2.12, 0.84, 0.457], [1.489, 0.135, -0.58], [0.048, -0.113, -0.238], [-0.498, 0.32, 0.966], [-1.836, 0.079, 1.256], [-2.635, -0.598, 0.337], [-4.016, -0.846, 0.632], [-5.132, -1.05, 0.865], [-2.093, -1.037, -0.873], [-0.758, -0.793, -1.152], [3.563, 1.699, -0.756], [3.89, 1.651, 0.99], [4.031, 0.168, 0.019], [1.549, 0.705, -1.516], [1.996, -0.823, -0.75], [0.128, 0.846, 1.67], [-2.263, 0.415, 2.19], [-2.718, -1.562, -1.58], [-0.339, -1.132, -2.089]]}

Bonds of each atom but hydrogen, with their lengths:
C1: O2 1.410, H12 1.094, H13 1.086, H14 1.094
O2: C1 1.410, C3 1.404
C3: O2 1.404, C4 1.502, H15 1.098, H16 1.097
C4: C3 1.502, C5 1.391, C11 1.396
C5: C4 1.391, C6 1.390, H17 1.079
C6: C5 1.390, C7 1.393, H18 1.081
C7: C6 1.393, C8 1.434, C10 1.397
C8: C7 1.434, N9 1.158
N9: C8 1.158
C10: C7 1.397, C11 1.385, H19 1.080
C11: C4 1.396, C10 1.385, H20 1.081

Triple bond: C8#N9
Aromatic bonds: C4:C5, C4:C11, C5:C6, C6:C7, C7:C10, C10:C11

**CP(C)COC(=O)OCCN**

{"atoms": ["C", "P", "C", "C", "O", "C", "O", "O", "C", "C", "N", "H", "H", "H", "H", "H", "H", "H", "H", "H", "H", "H", "H", "H", "H"],
 "positions": [[-2.646, -0.153, 0.428], [-2.59, -1.922, -0.05], [-1.736, -2.609, 1.422], [-1.174, -1.895, -1.231], [0.013, -1.25, -0.728], [0.209, 0.001, -1.146], [-0.472, 0.611, -1.929], [1.302, 0.464, -0.543], [1.632, 1.825, -0.875], [2.864, 2.169, -0.082], [2.564, 2.121, 1.344], [-1.692, 0.198, 0.824], [-3.407, -0.025, 1.196], [-2.919, 0.455, -0.433], [-0.806, -2.081, 1.634], [-2.398, -2.525, 2.283], [-1.523, -3.664, 1.265], [-1.481, -1.413, -2.156], [-0.88, -2.922, -1.44], [0.797, 2.466, -0.599], [1.806, 1.9, -1.946], [3.153, 3.186, -0.344], [3.678, 1.502, -0.388], [3.372, 2.392, 1.886], [2.337, 1.172, 1.609]]}

Bonds of each atom but hydrogen, with their lengths:
C1: P2 1.833, H12 1.091, H13 1.089, H14 1.089
P2: C1 1.833, C3 1.835, C4 1.844
C3: P2 1.835, H15 1.090, H16 1.089, H17 1.088
C4: P2 1.844, O5 1.442, H18 1.087, H19 1.089
O5: C4 1.442, C6 1.333
C6: O5 1.333, O7 1.204, O8 1.331
O7: C6 1.204
O8: C6 1.331, C9 1.439
C9: O8 1.439, C10 1.505, H20 1.088, H21 1.088
C10: C9 1.505, N11 1.458, H22 1.089, H23 1.096
N11: C10 1.458, H24 1.010, H25 1.011

Double bond: C6=O7

**COCCC(=O)CS(C)(=O)=O**

{"atoms": ["C", "O", "C", "C", "C", "O", "C", "S", "C", "O", "O", "H", "H", "H", "H", "H", "H", "H", "H", "H", "H", "H", "H"],
 "positions": [[-0.992, 2.742, -0.277], [-0.294, 1.911, 0.631], [1.032, 1.683, 0.208], [1.645, 0.604, 1.087], [1.137, -0.788, 0.809], [1.884, -1.697, 0.518], [-0.357, -1.051, 0.921], [-1.096, -1.314, -0.683], [-0.505, -2.899, -1.177], [-0.556, -0.337, -1.586], [-2.512, -1.395, -0.485], [-1.055, 2.268, -1.257], [-1.991, 2.887, 0.123], [-0.498, 3.713, -0.372], [1.045, 1.378, -0.842], [1.619, 2.602, 0.308], [1.421, 0.85, 2.129], [2.726, 0.583, 0.959], [-0.902, -0.201, 1.326], [-0.538, -1.948, 1.509], [-0.888, -3.047, -2.184], [-0.905, -3.65, -0.501], [0.581, -2.891, -1.163]]}

Bonds of each atom but hydrogen, with their lengths:
C1: O2 1.415, H12 1.090, H13 1.086, H14 1.094
O2: C1 1.415, C3 1.410
C3: O2 1.410, C4 1.521, H15 1.093, H16 1.095
C4: C3 1.521, C5 1.508, H17 1.094, H18 1.089
C5: C4 1.508, O6 1.212, C7 1.521
O6: C5 1.212
C7: C5 1.521, S8 1.786, H19 1.088, H20 1.088
S8: C7 1.786, C9 1.762, O10 1.436, O11 1.432
C9: S8 1.762, H21 1.087, H22 1.087, H23 1.086
O10: S8 1.436
O11: S8 1.432

Double bonds: C5=O6, S8=O10, S8=O11